Effects of one substituent (calculated, isolated molecules, 298.15 K, ±0.02 eV)

Bond dissociation enthalpy

{"substituent": "methoxy", "molecule": "COc1ccc2cc(Br)oc2c1", "product": "COc1ccc2[c]c(Br)oc2c1 + [H]", "bond_dissociation_enthalpy_ev": 5.253}
{"substituent": "ethyl", "molecule": "CCc1ccc2cc(Br)oc2c1", "product": "CCc1ccc2[c]c(Br)oc2c1 + [H]", "bond_dissociation_enthalpy_ev": 5.253}
{"substituent": "acetyl", "molecule": "CC(=O)c1ccc2cc(Br)oc2c1", "product": "CC(=O)c1ccc2[c]c(Br)oc2c1 + [H]", "bond_dissociation_enthalpy_ev": 5.265}
{"substituent": "bromo", "molecule": "Brc1ccc2cc(Br)oc2c1", "product": "Brc1ccc2[c]c(Br)oc2c1 + [H]", "bond_dissociation_enthalpy_ev": 5.267}
{"substituent": "nitro", "molecule": "O=[N+]([O-])c1ccc2cc(Br)oc2c1", "product": "O=[N+]([O-])c1ccc2[c]c(Br)oc2c1 + [H]", "bond_dissociation_enthalpy_ev": 5.279}

{"substituent": "methoxycarbonyl", "molecule": "COC(=O)C1CC(=O)N(N)C1", "product": "COC(=O)[C]1CC(=O)N(N)C1 + [H]", "bond_dissociation_enthalpy_ev": 3.939}
{"substituent": "hydroxy", "molecule": "NN1CC(O)CC1=O", "product": "NN1C[C](O)CC1=O + [H]", "bond_dissociation_enthalpy_ev": 4.138}
{"substituent": "tert-butyl", "molecule": "CC(C)(C)C1CC(=O)N(N)C1", "product": "CC(C)(C)[C]1CC(=O)N(N)C1 + [H]", "bond_dissociation_enthalpy_ev": 4.172}
{"substituent": "benzyl", "molecule": "NN1CC(Cc2ccccc2)CC1=O", "product": "NN1C[C](Cc2ccccc2)CC1=O + [H]", "bond_dissociation_enthalpy_ev": 4.208}
{"substituent": "methylsulfonyl", "molecule": "CS(=O)(=O)C1CC(=O)N(N)C1", "product": "CS(=O)(=O)[C]1CC(=O)N(N)C1 + [H]", "bond_dissociation_enthalpy_ev": 4.258}

Deprotonation enthalpy

{"substituent": "trifluoromethyl", "molecule": "CC(=O)c1cccc(S(=O)(=O)NCC(F)(F)F)c1", "product": "CC(=O)c1cccc(S(=O)(=O)[N-]CC(F)(F)F)c1", "deprotonation_enthalpy_ev": 14.223}
{"substituent": "fluoro", "molecule": "CC(=O)c1cccc(S(=O)(=O)NCF)c1", "product": "CC(=O)c1cccc(S(=O)(=O)[N-]CF)c1", "deprotonation_enthalpy_ev": 14.316}
{"substituent": "acetamido", "molecule": "CC(=O)NCNS(=O)(=O)c1cccc(C(C)=O)c1", "product": "CC(=O)NC[N-]S(=O)(=O)c1cccc(C(C)=O)c1", "deprotonation_enthalpy_ev": 14.367}
{"substituent": "acetyl", "molecule": "CC(=O)CNS(=O)(=O)c1cccc(C(C)=O)c1", "product": "CC(=O)C[N-]S(=O)(=O)c1cccc(C(C)=O)c1", "deprotonation_enthalpy_ev": 14.420}
{"substituent": "vinyl", "molecule": "C=CCNS(=O)(=O)c1cccc(C(C)=O)c1", "product": "C=CC[N-]S(=O)(=O)c1cccc(C(C)=O)c1", "deprotonation_enthalpy_ev": 14.580}